Deprotonation enthalpies, calculated (isolated molecules, 298.15 K, machine-learned potential, ±0.5 kcal/mol)

**Cc1ncccc1C(N)=O**

{"ion_formed": "Cc1ncccc1C([NH-])=O", "atom": "N", "deprotonation_enthalpy_kcal_per_mol": 350.9}

**COC(=O)NC(=O)NCF**

{"ion_formed": "COC(=O)[N-]C(=O)NCF", "atom": "N", "deprotonation_enthalpy_kcal_per_mol": 341.7}
{"ion_formed": "COC(=O)NC(=O)[N-]CF", "atom": "N", "deprotonation_enthalpy_kcal_per_mol": 351.6}